# Bonds broken and formed, computed (gas phase, 298.15 K, bond dissociation enthalpies in kJ/mol, from a machine-learned potential, ±2 kJ/mol)

C=CNC(=O)NN + ClCl (chlorine) → NNC(=O)NCl + C=CCl (vinyl chloride); broken N-C in C=CNC(=O)NN 447, Cl-Cl in ClCl (chlorine) 242; formed N-Cl in NNC(=O)NCl 255, C-Cl in C=CCl (vinyl chloride) 396; ΔH 689 - 651 = 38 kJ/mol